Acidities, computed (isolated molecules, 298.15 K, ±0.5 kcal/mol)

c1ccc(C2=NNCC2)cc1

ion formed: atom | deprotonation enthalpy (kcal/mol)
c1ccc(C2=N[N-]CC2)cc1: N | 360.3

c1coc(C2=NNCC2)c1

c1coc(C2=N[N-]CC2)c1: N | 362.4

c1csc(C2=NNCC2)c1

c1csc(C2=N[N-]CC2)c1: N | 359.8

C#CCn1cccc1

[C-]#CCn1cccc1: C | 371.9

C#Cn1cccc1

[C-]#Cn1cccc1: C | 368.4